Tautomeric equilibria, computed (isolated molecules, 298.15 K, ±1.5 kJ/mol)

tautomer A: tautomer B | ΔH (A to B) (kJ/mol) | ΔG (A to B) (kJ/mol) | B at equilibrium (%)
O=C(O)C=C1C=CNO1: O=C(O)Cc1ccno1 | -78.7 | -81.5 | >99
OC(O)=Cc1ccno1: O=C(O)Cc1ccno1 | -58.2 | -61.1 | >99
O=C(O)c1cc(=O)o[nH]1: O=C(O)c1cc(O)on1 | 0.0 | 0.0 | 50
O=C1CC(C(=O)O)=NO1: O=C(O)c1cc(O)on1 | 16.4 | 16.9 | <1
O=C(O)c1cc(=S)[nH]o1: O=C(O)c1cc(S)no1 | -45.2 | -45.9 | >99
O=[N+]([O-])C1=NOC(=S)C1: O=[N+]([O-])c1cc(S)on1 | -36.8 | -40.5 | >99
O=[N+]([O-])c1cc(=S)o[nH]1: O=[N+]([O-])c1cc(S)on1 | -43.9 | -49.1 | >99
O=c1cc(CO)[nH]o1: OCc1cc(O)on1 | 1.6 | -0.4 | 54
O=C1CC(CO)=NO1: OCc1cc(O)on1 | 22.8 | 21.9 | <1
O=c1cc(O)o[nH]1: Oc1cc(O)on1 | -11.4 | -11.5 | >99
O=c1cc(O)[nH]o1: Oc1cc(O)on1 | -3.5 | -3.8 | 82
O=C1CC(=O)ON1: Oc1cc(O)on1 | 36.3 | 37.4 | <1
O=C1CC(O)=NO1: Oc1cc(O)on1 | 27.5 | 27.8 | <1
O=c1cco[nH]1: Oc1ccon1 | -20.2 | -19.9 | >99
S=c1cc(S)o[nH]1: Sc1cc(S)on1 | -39.7 | -41.4 | >99
S=c1cc(S)[nH]o1: Sc1cc(S)on1 | -41.8 | -46.4 | >99
S=C1CC(=S)ON1: Sc1cc(S)on1 | -43.9 | -48.7 | >99
S=C1CC(S)=NO1: Sc1cc(S)on1 | -23.3 | -27.7 | >99
S=c1cco[nH]1: Sc1ccon1 | -41.5 | -42.6 | >99
C=C(O)Oc1cncs1: CC(=O)Oc1cncs1 | -109.7 | -111.7 | >99
OC(O)=Cc1cncs1: O=C(O)Cc1cncs1 | -82.7 | -82.9 | >99
O=C1CN=CS1: Oc1cncs1 | 25.8 | 26.2 | <1